Proton affinities, computed (gas phase, 298.15 K, from a machine-learned potential, ±1.9 kJ/mol)

**C=CCSCC(N)=O**

ion formed	atom	proton affinity (kJ/mol)
C=CCSCC(N)=[OH+]	O	891.8
C=CC[SH+]CC(N)=O	S	851.2

**C=CCSCC1CC1**

ion formed	atom	proton affinity (kJ/mol)
C=CC[SH+]CC1CC1	S	860.6

**C=CCSCC=C**

ion formed	atom	proton affinity (kJ/mol)
C=CC[SH+]CC=C	S	851.6

**C=CCSCC=O**

ion formed	atom	proton affinity (kJ/mol)
C=CC[SH+]CC=O	S	831.2